Geometry, calculated (isolated molecules, Å, at the energy minimum)

C[C@@H](C/C(O)=N/c1cc[nH]c1)[C@@H]1C[C@](C(N)=O)([N+](=O)[O-])[C@H](Br)CN1, C14H20BrN5O4

Rotational constants (GHz): 0.352, 0.125, 0.107

44
C[C@@H](C/C(O)=N/c1cc[nH]c1)[C@@H]1C[C@](C(N)=O)([N+](=O)[O-])[C@H](Br)CN1
C 1.73 -0.93 -1.26
H 0.85 -1.51 -3.13
C -0.18 1.93 1.73
O -0.09 2.18 2.91
H 3.52 0.34 0.14
H 3.61 0.89 2.42
C -0.73 -1.38 -1.74
C 1.99 -2.36 -0.80
C 1.08 1.40 -0.47
N -1.48 -0.65 -1.01
H -4.19 0.34 -0.97
H 0.43 0.13 -2.65
H 0.75 -0.44 0.59
H -1.86 -2.90 -1.74
N 0.62 3.73 0.31
H -2.00 1.09 1.80
H -2.05 -3.12 0.53
C -2.66 -1.20 -0.47
H -5.75 -1.19 0.27
H 1.83 1.83 -1.15
C 1.53 -0.01 -0.05
H 2.61 -0.57 -1.79
N -1.27 1.37 1.16
C 0.97 2.30 0.75
H 1.12 -2.76 -0.27
C -4.14 -2.50 0.63
H 1.91 0.48 2.57
O -1.00 -2.65 -2.11
H 2.84 -2.40 -0.13
O 0.18 3.88 -0.82
Br 3.70 3.17 0.54
O 0.78 4.61 1.13
C 0.58 -0.89 -2.28
N 2.76 0.01 0.73
C 2.66 0.88 1.89
N -4.77 -1.39 0.15
H -4.67 -3.24 1.20
H 2.14 2.93 2.45
H 2.18 -3.01 -1.65
C -3.89 -0.59 -0.52
H 0.14 1.39 -1.00
C 2.26 2.32 1.56
H -1.25 0.92 0.25
C -2.82 -2.42 0.26

C[C@@H](C[C@@H](O)[C@H]1CC[C@H]2CCCCCC[C@@H]21)c1ccccc1, C21H32O

Rotational constants (GHz): 0.458, 0.156, 0.149

54
C[C@@H](C[C@@H](O)[C@H]1CC[C@H]2CCCCCC[C@@H]21)c1ccccc1
H 2.18 -4.17 -1.47
C 3.12 -0.80 1.32
H 3.71 -0.52 -0.71
C 1.56 -0.83 -2.00
H 1.48 -2.19 1.45
H 3.98 1.65 0.89
H -3.81 -1.22 -0.01
H -1.08 0.81 -2.16
H -1.39 -0.47 -0.99
H 1.81 3.08 0.24
C -0.51 1.28 -0.14
C -3.51 0.88 0.28
C -4.51 0.43 2.87
C -3.90 -0.40 0.69
H -4.90 0.26 3.86
C 2.96 -3.16 0.23
H -4.11 2.81 -1.60
C 1.87 2.00 0.39
C -2.92 1.07 -1.10
H 3.99 -2.96 -0.09
H 3.63 1.83 -0.83
H -2.47 3.20 -1.11
C 2.05 -3.19 -1.02
H -4.23 2.54 3.16
C -4.40 -0.62 1.96
H 1.98 -0.12 -2.72
O -0.59 0.66 1.14
H 1.03 1.68 -1.56
H 1.57 1.80 1.42
C 2.57 -2.22 1.37
C -3.65 1.93 1.19
H 3.40 -1.96 -2.15
H 2.07 -2.59 -3.08
H -1.50 0.75 1.46
C 2.99 -0.08 -0.02
H -0.78 2.34 -0.04
H 0.96 -0.83 0.05
H -4.69 -1.62 2.26
C -1.44 0.61 -1.15
H 2.62 -0.21 2.09
H 4.19 -0.82 1.59
C 3.25 1.43 0.11
H -3.36 2.94 0.90
H -2.76 2.51 -2.69
C 0.96 1.22 -0.56
C -4.14 1.71 2.47
H 0.52 -1.00 -2.31
H 2.91 -2.66 2.31
H 2.97 -4.17 0.63
H -3.47 0.40 -1.77
C -3.08 2.48 -1.65
H 1.01 -3.14 -0.70
C 2.32 -2.15 -2.11
C 1.56 -0.20 -0.61

C[C@@H](C[C@H](O)[C@@H]1CC[C@@H]2CCCCCC[C@H]21)c1ccccc1, C21H32O

Rotational constants (GHz): 0.572, 0.143, 0.135

54
C[C@@H](C[C@H](O)[C@@H]1CC[C@@H]2CCCCCC[C@H]21)c1ccccc1
H 4.21 3.41 1.64
C -0.79 0.46 -0.07
H 0.92 -4.22 -1.33
H 1.25 -1.17 -1.05
H 1.11 4.60 -0.18
H 1.44 2.97 2.78
H -2.28 -2.53 1.37
H -4.58 -3.34 0.98
C 1.07 0.64 1.63
C -3.83 -3.46 0.21
C 0.25 -1.53 -1.29
H 3.05 2.26 -0.19
C 0.25 2.69 0.27
C 3.13 3.53 1.53
H -1.59 3.75 -0.25
C 2.41 1.14 2.18
H 1.29 3.40 -1.44
H 1.29 0.95 -0.49
O -0.32 0.54 -2.40
H 2.91 4.58 1.78
C -0.72 -0.35 -1.35
H 3.43 3.92 -0.54
C 2.45 2.62 2.56
H 3.00 2.73 3.50
H 0.30 0.84 2.39
C 2.78 3.28 0.07
C 0.55 1.17 0.29
C -2.53 -3.01 0.43
H -5.16 -4.42 -1.17
C 1.35 3.55 -0.36
H -0.86 2.82 -1.57
C -1.85 1.57 -0.13
C -1.88 -3.77 -1.75
C -1.07 2.82 -0.50
C 0.89 -3.77 -0.34
H 3.21 0.91 1.47
H -0.12 -2.21 0.71
H -3.42 -4.69 -2.91
H -1.05 -0.25 0.72
H 0.07 3.01 1.30
C -4.15 -4.07 -1.00
H 0.64 -4.55 0.38
C -0.14 -2.64 -0.30
H -2.30 1.69 0.86
H -1.13 -3.89 -2.52
H -0.33 0.04 -3.23
H 0.31 -1.98 -2.29
H 1.88 -3.39 -0.12
C -1.54 -3.15 -0.54
H 1.13 -0.45 1.56
H -2.65 1.34 -0.83
H 2.62 0.54 3.07
H -1.72 -0.73 -1.56
C -3.18 -4.22 -1.97